Calculated electron affinities of radicals (isolated molecules, 298.15 K, machine-learned potential, ±0.5 kcal/mol)

radical: anion; electron affinity (kcal/mol)
C#C[CH]S(=O)(=O)NCC#C: C#C[CH-]S(=O)(=O)NCC#C; 58.3
C#CC[N]S(=O)(=O)CC#C: C#CC[N-]S(=O)(=O)CC#C; 78.2
[C]#CCNS(=O)(=O)CC#C: [C-]#CCNS(=O)(=O)CC#C; 85.4
[C]#CCS(=O)(=O)NCC#C: [C-]#CCS(=O)(=O)NCC#C; 87.8